Calculated geometry (isolated molecules, Å, at the energy minimum)

**NC(=O)/C=C/C=C/C=C\Cl, C7H8ClNO**

Rotational constants (GHz): 3.988, 0.297, 0.276

18
NC(=O)/C=C/C=C/C=C\Cl
H -0.2003 1.4407 -0.6488
C 1.4487 0.7296 -2.6314
H 1.0638 1.7384 -2.7223
H -1.4712 1.1223 1.4830
Cl 2.9924 -1.2451 -3.6469
C 0.1856 0.4309 -0.5527
H 0.1418 -1.3520 0.6996
O -1.0300 -1.8816 2.8282
H 2.5561 0.9449 -4.4343
H 1.4155 -1.0550 -1.3944
C 2.2754 0.3205 -3.6020
C -0.2353 -0.3410 0.5907
H -2.7278 0.7169 3.3898
C -1.4466 -0.7472 2.6826
N -2.2892 -0.1627 3.5809
H -2.6406 -0.7296 4.3302
C 1.0294 -0.0476 -1.4901
C -1.0678 0.1177 1.5380

**NC(=O)/C=C/C=C\C=C\F, C7H8FNO**

Rotational constants (GHz): 3.486, 0.417, 0.372

18
NC(=O)/C=C/C=C\C=C\F
H -1.2677 1.0268 1.4359
H -0.2341 3.5456 -2.5126
C -0.0543 0.3900 -0.2331
H -0.2838 -3.1830 3.2886
H -0.7957 2.3333 -0.6122
H 0.7383 2.9403 -3.8066
C -0.5693 -0.9055 1.8215
C 0.2048 -3.1372 2.3259
O 1.1754 0.7331 -2.7541
N 0.2447 2.7821 -2.9479
H 0.5612 -0.3946 -0.6557
C -0.1930 1.5049 -0.9667
H 0.7033 -2.1816 0.5492
C -0.6737 0.2034 1.0583
F 0.8782 -4.2547 2.0330
H -1.0843 -0.9148 2.7748
C 0.1704 -2.1035 1.4861
C 0.4799 1.6155 -2.2844